# Enthalpies of homolysis (calculated, gas phase, 298.15 K, from a machine-learned potential, ±2 kJ/mol)

## C=C(C)CP(=O)(OC)OC

bond: radicals formed; enthalpy of homolysis (kJ/mol)
C-P: [CH2]C(=C)C + CO[P](=O)OC; 333.6
C-H: C=C(C)[CH]P(=O)(OC)OC + hydrogen atom, [H]; 371.2
C-H: [CH2]C(=C)CP(=O)(OC)OC + hydrogen atom, [H]; 372.4
C-O: C=C(C)CP([O])(=O)OC + methyl radical, [CH3]; 380.7
C-H: [CH2]OP(=O)(CC(=C)C)OC + hydrogen atom, [H]; 417.4
C-C: C=[C]C + [CH2]P(=O)(OC)OC; 418.5
C-C: C=[C]CP(=O)(OC)OC + methyl radical, [CH3]; 423.2
O-P: C=C(C)C[P](=O)OC + methoxy radical, C[O]; 459.1
C-H: [CH]=C(C)CP(=O)(OC)OC + hydrogen atom, [H]; 470.2

## C=CCCP(=O)(OC)OC

C-C: allyl radical, [CH2]C=C + [CH2]P(=O)(OC)OC; 314.8
C-H: C=C[CH]CP(=O)(OC)OC + hydrogen atom, [H]; 356.3
C-O: C=CCCP([O])(=O)OC + methyl radical, [CH3]; 375.8
C-P: [CH2]CC=C + CO[P](=O)OC; 384.4
C-H: [CH2]OP(=O)(CCC=C)OC + hydrogen atom, [H]; 412.4
C-H: C=CC[CH]P(=O)(OC)OC + hydrogen atom, [H]; 415.9
C-C: vinyl radical, [CH]=C + [CH2]CP(=O)(OC)OC; 417.2
C-H: C=[C]CCP(=O)(OC)OC + hydrogen atom, [H]; 451.2
O-P: C=CCC[P](=O)OC + methoxy radical, C[O]; 457.8
C-H: [CH]=CCCP(=O)(OC)OC + hydrogen atom, [H]; 466.0